## Reaction energies, computed (isolated molecules, 298.15 K, from a machine-learned potential, ±2 kJ/mol)

{"reaction": "CPOC(F)(F)F + chlorine (ClCl) → FC(F)(F)OPCCl + hydrogen chloride (Cl)", "heat_of_reaction_kj_per_mol": -101.2, "gibbs_energy_of_reaction_kj_per_mol": -99.3}
{"reaction": "C#CC1CCC(C)CC1 + chlorine (ClCl) → C#CC1CCC(CCl)CC1 + hydrogen chloride (Cl)", "heat_of_reaction_kj_per_mol": -119.8, "gibbs_energy_of_reaction_kj_per_mol": -117.4}
{"reaction": "C#CC1CCC(C)CC1 + hydrogen ([H][H]) → C=CC1CCC(C)CC1", "heat_of_reaction_kj_per_mol": -167.4, "gibbs_energy_of_reaction_kj_per_mol": -130.7}
{"reaction": "CC(C)CC=CC(N)=O + chlorine (ClCl) → CC(C)C(Cl)C=CC(N)=O + hydrogen chloride (Cl)", "heat_of_reaction_kj_per_mol": -133.2, "gibbs_energy_of_reaction_kj_per_mol": -132.8}
{"reaction": "CC(C)CC=CC(N)=O + hydrogen ([H][H]) → CC(C)CCCC(N)=O", "heat_of_reaction_kj_per_mol": -119.0, "gibbs_energy_of_reaction_kj_per_mol": -84.1}